Enthalpies of homolysis, computed (isolated molecules, 298.15 K, ±0.5 kcal/mol)

CCc1csc(N)n1:

| bond | radicals formed | enthalpy of homolysis (kcal/mol) |
| --- | --- | --- |
| C-C | [CH3] + [CH2]c1csc(N)n1 | 77.2 |
| C-C | [CH2]C + Nc1n[c]cs1 | 105.8 |
| C-N | CCc1cs[c]n1 + [NH2] | 105.3 |
| C-H | [CH2]Cc1csc(N)n1 + [H] | 102.0 |
| C-H | C[CH]c1csc(N)n1 + [H] | 86.7 |
| C-H | CCc1[c]sc(N)n1 + [H] | 118.6 |
| N-H | CCc1csc([NH])n1 + [H] | 86.9 |

CCc1csc(O)n1:

| bond | radicals formed | enthalpy of homolysis (kcal/mol) |
| --- | --- | --- |
| C-C | [CH3] + [CH2]c1csc(O)n1 | 77.4 |
| C-C | [CH2]C + Oc1n[c]cs1 | 106.3 |
| C-O | CCc1cs[c]n1 + [OH] | 112.9 |
| C-H | [CH2]Cc1csc(O)n1 + [H] | 102.5 |
| C-H | C[CH]c1csc(O)n1 + [H] | 86.8 |
| C-H | CCc1[c]sc(O)n1 + [H] | 118.7 |
| O-H | CCc1csc([O])n1 + [H] | 78.7 |

CCc1csc(S)n1:

| bond | radicals formed | enthalpy of homolysis (kcal/mol) |
| --- | --- | --- |
| C-C | [CH3] + [CH2]c1csc(S)n1 | 78.1 |
| C-C | [CH2]C + Sc1n[c]cs1 | 106.2 |
| C-S | CCc1cs[c]n1 + [SH] | 86.5 |
| C-H | [CH2]Cc1csc(S)n1 + [H] | 102.1 |
| C-H | C[CH]c1csc(S)n1 + [H] | 87.5 |
| C-H | CCc1[c]sc(S)n1 + [H] | 118.6 |
| S-H | CCc1csc([S])n1 + [H] | 78.7 |

CCc1nc(Br)cs1:

| bond | radicals formed | enthalpy of homolysis (kcal/mol) |
| --- | --- | --- |
| C-C | [CH3] + [CH2]c1nc(Br)cs1 | 76.8 |
| C-C | [CH2]C + Brc1cs[c]n1 | 104.8 |
| C-Br | CCc1n[c]cs1 + [Br] | 82.0 |
| C-H | [CH2]Cc1nc(Br)cs1 + [H] | 102.5 |
| C-H | C[CH]c1nc(Br)cs1 + [H] | 85.1 |
| C-H | CCc1nc(Br)[c]s1 + [H] | 119.9 |

CCc1nc(C#N)cs1:

| bond | radicals formed | enthalpy of homolysis (kcal/mol) |
| --- | --- | --- |
| C-C | [CH3] + [CH2]c1nc(C#N)cs1 | 78.2 |
| C-C | [CH2]C + N#Cc1cs[c]n1 | 105.4 |
| C-C | CCc1n[c]cs1 + [C]#N | 133.3 |
| C-H | [CH2]Cc1nc(C#N)cs1 + [H] | 101.8 |
| C-H | C[CH]c1nc(C#N)cs1 + [H] | 86.2 |
| C-H | CCc1nc(C#N)[c]s1 + [H] | 119.8 |

CCc1nc(C)cs1:

| bond | radicals formed | enthalpy of homolysis (kcal/mol) |
| --- | --- | --- |
| C-C | [CH3] + [CH2]c1nc(C)cs1 | 76.7 |
| C-C | [CH2]C + Cc1cs[c]n1 | 103.2 |
| C-C | CCc1n[c]cs1 + [CH3] | 106.6 |
| C-H | [CH2]Cc1nc(C)cs1 + [H] | 102.2 |
| C-H | C[CH]c1nc(C)cs1 + [H] | 85.4 |
| C-H | [CH2]c1csc(CC)n1 + [H] | 90.4 |
| C-H | CCc1nc(C)[c]s1 + [H] | 118.3 |

CCc1nc(C=O)cs1:

| bond | radicals formed | enthalpy of homolysis (kcal/mol) |
| --- | --- | --- |
| C-C | [CH3] + [CH2]c1nc(C=O)cs1 | 77.7 |
| C-C | [CH2]C + O=Cc1cs[c]n1 | 104.4 |
| C-C | CCc1n[c]cs1 + [CH]=O | 100.5 |
| C-H | [CH2]Cc1nc(C=O)cs1 + [H] | 101.7 |
| C-H | C[CH]c1nc(C=O)cs1 + [H] | 86.2 |
| C-H | CCc1nc([C]=O)cs1 + [H] | 92.3 |
| C-H | CCc1nc(C=O)[c]s1 + [H] | 119.9 |

CCc1nc(OC)cs1:

| bond | radicals formed | enthalpy of homolysis (kcal/mol) |
| --- | --- | --- |
| C-C | [CH3] + [CH2]c1nc(OC)cs1 | 74.1 |
| C-C | [CH2]C + COc1cs[c]n1 | 104.2 |
| C-O | CCc1n[c]cs1 + C[O] | 104.6 |
| C-O | CCc1nc([O])cs1 + [CH3] | 60.1 |
| C-H | [CH2]Cc1nc(OC)cs1 + [H] | 102.3 |
| C-H | C[CH]c1nc(OC)cs1 + [H] | 83.0 |
| C-H | [CH2]Oc1csc(CC)n1 + [H] | 98.0 |
| C-H | CCc1nc(OC)[c]s1 + [H] | 119.4 |